# Acidities, calculated (isolated molecules, 298.15 K, ±0.02 eV)

## CCC(=O)N(C)CC#N

| ion formed | atom | deprotonation enthalpy (eV) |
| --- | --- | --- |
| CCC(=O)N(C)[CH-]C#N | C | 15.511 |
| C[CH-]C(=O)N(C)CC#N | C | 15.834 |

## CCC(=O)N(C)CCN

| ion formed | atom | deprotonation enthalpy (eV) |
| --- | --- | --- |
| C[CH-]C(=O)N(C)CCN | C | 16.155 |
| CCC(=O)N(C)CC[NH-] | N | 16.726 |

## CCC(=O)N(C)CCO

| ion formed | atom | deprotonation enthalpy (eV) |
| --- | --- | --- |
| CCC(=O)N(C)CC[O-] | O | 15.824 |
| C[CH-]C(=O)N(C)CCO | C | 15.887 |